# Computed reaction enthalpies from bond strengths (gas phase, 298.15 K, bond dissociation enthalpies in kcal/mol, machine-learned potential, ±0.5 kcal/mol)

CC(=O)CC(=O)CO + C -> CCC(=O)CC(C)=O + O; broken C-O in CC(=O)CC(=O)CO 89.5, C-H in C 104.7; formed C-C in CCC(=O)CC(C)=O 84.8, O-H in O 118.6; ΔH 194.2 - 203.4 = -9.2 kcal/mol

C=COCC(=C)C1CCC1 + [H][H] -> C=CC1CCC1 + C=COC; broken C-C in C=COCC(=C)C1CCC1 96.6, H-H in [H][H] 104.1; formed C-H in C=CC1CCC1 107.2, C-H in C=COC 98.5; ΔH 200.7 - 205.7 = -5.0 kcal/mol